Enthalpies of homolysis, computed (isolated molecules, 298.15 K, from a machine-learned potential, ±0.6 kcal/mol):

**CC1C(C(=O)Nc2csc(O)c2Br)COC1(O)N(C)C**

| bond | radicals formed | enthalpy of homolysis (kcal/mol) |
| --- | --- | --- |
| O-H | CC1C(C(=O)Nc2csc([O])c2Br)COC1(O)N(C)C + [H] | 71.0 |
| C-N | C[N]C1(O)OCC(C(=O)Nc2csc(O)c2Br)C1C + [CH3] | 82.9 |
| C-N | CC1C([C]=O)COC1(O)N(C)C + [NH]c1csc(O)c1Br | 85.2 |
| C-N | CC1[C](O)OCC1C(=O)Nc1csc(O)c1Br + C[N]C | 86.5 |
| C-Br | CC1C(C(=O)Nc2[c]c(O)sc2)COC1(O)N(C)C + [Br] | 87.6 |
| C-C | [CH3] + CN(C)C1(O)[CH]C(C(=O)Nc2csc(O)c2Br)CO1 | 89.1 |
| C-C | CC1[CH]COC1(O)N(C)C + O=[C]Nc1csc(O)c1Br | 91.7 |
| C-H | [CH2]N(C)C1(O)OCC(C(=O)Nc2csc(O)c2Br)C1C + [H] | 94.5 |
| C-H | CC1C(C(=O)Nc2csc(O)c2Br)[CH]OC1(O)N(C)C + [H] | 94.9 |
| C-H | CC1[C](C(=O)Nc2csc(O)c2Br)COC1(O)N(C)C + [H] | 95.3 |
| C-H | C[C]1C(C(=O)Nc2csc(O)c2Br)COC1(O)N(C)C + [H] | 95.9 |
| N-H | CC1C(C(=O)[N]c2csc(O)c2Br)COC1(O)N(C)C + [H] | 98.1 |
| C-O | CC1[C](N(C)C)OCC1C(=O)Nc1csc(O)c1Br + [OH] | 98.6 |
| C-H | [CH2]C1C(C(=O)Nc2csc(O)c2Br)COC1(O)N(C)C + [H] | 102.0 |
| O-H | CC1C(C(=O)Nc2csc(O)c2Br)COC1([O])N(C)C + [H] | 105.5 |
| C-O | CC1C(C(=O)Nc2cs[c]c2Br)COC1(O)N(C)C + [OH] | 113.5 |
| C-H | CC1C(C(=O)Nc2[c]sc(O)c2Br)COC1(O)N(C)C + [H] | 118.1 |
| C-N | CC1C(C([NH])=O)COC1(O)N(C)C + Oc1sc[c]c1Br | 118.6 |

**CC1C(C(=O)O)CCSC1C(F)F**

| bond | radicals formed | enthalpy of homolysis (kcal/mol) |
| --- | --- | --- |
| C-C | CC1[CH]SCCC1C(=O)O + F[CH]F | 85.2 |
| C-C | [CH3] + O=C(O)C1[CH]C(C(F)F)SCC1 | 87.0 |
| C-C | CC1[CH]CCSC1C(F)F + O=[C]O | 90.4 |
| C-H | CC1[C](C(=O)O)CCSC1C(F)F + [H] | 90.8 |
| C-H | CC1[C](C(F)F)SCCC1C(=O)O + [H] | 90.9 |
| C-H | CC1C(C(=O)O)C[CH]SC1C(F)F + [H] | 92.6 |
| C-H | C[C]1C(C(=O)O)CCSC1C(F)F + [H] | 96.9 |
| C-H | CC1C(C(=O)O)[CH]CSC1C(F)F + [H] | 98.7 |
| C-H | [CH2]C1C(C(=O)O)CCSC1C(F)F + [H] | 101.3 |
| C-H | CC1C([C](F)F)SCCC1C(=O)O + [H] | 101.6 |
| C-O | CC1C([C]=O)CCSC1C(F)F + [OH] | 109.7 |
| O-H | CC1C(C([O])=O)CCSC1C(F)F + [H] | 109.8 |
| C-F | CC1C([CH]F)SCCC1C(=O)O + [F] | 118.9 |